Calculated effects of one substituent (isolated molecules, 298.15 K, ±0.5 kcal/mol):

**Bond dissociation enthalpy**

substituent	molecule	product	bond dissociation enthalpy (kcal/mol)
2-hydroxyethyl	COCCC(CCO)C(=O)O	COCC[CH]CCO + O=[C]O	89.8
trifluoromethyl	COCCC(C(=O)O)C(F)(F)F	COCC[CH]C(F)(F)F + O=[C]O	89.7
hydroxymethyl	COCCC(CO)C(=O)O	COCC[CH]CO + O=[C]O	90.4
dihydroxyboryl	COCCC(B(O)O)C(=O)O	COCC[CH]B(O)O + O=[C]O	87.2
4-(trifluoromethyl)phenyl	COCCC(C(=O)O)c1ccc(C(F)(F)F)cc1	COCC[CH]c1ccc(C(F)(F)F)cc1 + O=[C]O	80.8
H	COCCCC(=O)O	[CH2]CCOC + O=[C]O	93.6

substituent	molecule	product	bond dissociation enthalpy (kcal/mol)
ethynyl	C#Cc1ccnc(NC(C)=O)n1	C#Cc1[c]cnc(NC(C)=O)n1 + [H]	116.6
aminomethyl	CC(=O)Nc1nccc(CN)n1	CC(=O)Nc1nc[c]c(CN)n1 + [H]	115.9
methoxycarbonyl	COC(=O)c1ccnc(NC(C)=O)n1	COC(=O)c1[c]cnc(NC(C)=O)n1 + [H]	117.3
methylthio	CSc1ccnc(NC(C)=O)n1	CSc1[c]cnc(NC(C)=O)n1 + [H]	116.3
acetamido	CC(=O)Nc1ccnc(NC(C)=O)n1	CC(=O)Nc1[c]cnc(NC(C)=O)n1 + [H]	116.4
cyano	CC(=O)Nc1nccc(C#N)n1	CC(=O)Nc1nc[c]c(C#N)n1 + [H]	117.4
fluoro	CC(=O)Nc1nccc(F)n1	CC(=O)Nc1nc[c]c(F)n1 + [H]	117.9
trifluoromethyl	CC(=O)Nc1nccc(C(F)(F)F)n1	CC(=O)Nc1nc[c]c(C(F)(F)F)n1 + [H]	117.4
isopropyl	CC(=O)Nc1nccc(C(C)C)n1	CC(=O)Nc1nc[c]c(C(C)C)n1 + [H]	115.6
carbamoyl	CC(=O)Nc1nccc(C(N)=O)n1	CC(=O)Nc1nc[c]c(C(N)=O)n1 + [H]	118.3
chloro	CC(=O)Nc1nccc(Cl)n1	CC(=O)Nc1nc[c]c(Cl)n1 + [H]	117.3
formyl	CC(=O)Nc1nccc(C=O)n1	CC(=O)Nc1nc[c]c(C=O)n1 + [H]	117.8
ethyl	CCc1ccnc(NC(C)=O)n1	CCc1[c]cnc(NC(C)=O)n1 + [H]	115.6
dimethylamino	CC(=O)Nc1nccc(N(C)C)n1	CC(=O)Nc1nc[c]c(N(C)C)n1 + [H]	113.9
acetoxy	CC(=O)Nc1nccc(OC(C)=O)n1	CC(=O)Nc1nc[c]c(OC(C)=O)n1 + [H]	115.7
cyclopropyl	CC(=O)Nc1nccc(C2CC2)n1	CC(=O)Nc1nc[c]c(C2CC2)n1 + [H]	115.7
hydroxymethyl	CC(=O)Nc1nccc(CO)n1	CC(=O)Nc1nc[c]c(CO)n1 + [H]	116.1
tert-butyl	CC(=O)Nc1nccc(C(C)(C)C)n1	CC(=O)Nc1nc[c]c(C(C)(C)C)n1 + [H]	114.7
hydroxy	CC(=O)Nc1nccc(O)n1	CC(=O)Nc1nc[c]c(O)n1 + [H]	117.6
vinyl	C=Cc1ccnc(NC(C)=O)n1	C=Cc1[c]cnc(NC(C)=O)n1 + [H]	115.7

**Hydrogenation of the C=O bond with [H][H]**

substituent	molecule	product	reaction enthalpy (kcal/mol)
2-furyl	CP(C)CC(=O)Cc1ccco1	CP(C)CC(O)Cc1ccco1	-14.3
methylthio	CSCC(=O)CP(C)C	CSCC(O)CP(C)C	-13.2
H	CC(=O)CP(C)C	CC(O)CP(C)C	-13.2
hydroxymethyl	CP(C)CC(=O)CCO	CP(C)CC(O)CCO	-12.8
methoxycarbonyl	COC(=O)CC(=O)CP(C)C	COC(=O)CC(O)CP(C)C	-16.3
4-chlorophenyl	CP(C)CC(=O)Cc1ccc(Cl)cc1	CP(C)CC(O)Cc1ccc(Cl)cc1	-14.2